**Calculated conformers (isolated molecules, atoms numbered as in the SMILES, hydrogens last, machine-learned potential, ±0.1 kcal/mol)**

CSc1c(S)cccc1C(=O)N[C@@H]1CCCCc2scnc2C1:

conformer	shape	relative energy (kcal/mol)
1	C1-S2-C3-C4 76°; C3-C4-S5-H27 16°; C8-C9-C10-O11 22°; C9-C10-N12-C13 179°; C10-N12-C13-C14 -81°	0.00
2	C1-S2-C3-C4 93°; C3-C4-S5-H27 6°; C8-C9-C10-O11 -98°; C9-C10-N12-C13 172°; C10-N12-C13-C14 -71°	0.61
3	C1-S2-C3-C4 -113°; C3-C4-S5-H27 1°; C8-C9-C10-O11 39°; C9-C10-N12-C13 -177°; C10-N12-C13-C14 -161°	1.95
4	C1-S2-C3-C4 -91°; C3-C4-S5-H27 -7°; C8-C9-C10-O11 102°; C9-C10-N12-C13 -168°; C10-N12-C13-C14 -146°	2.51
5	C1-S2-C3-C4 94°; C3-C4-S5-H27 7°; C8-C9-C10-O11 -96°; C9-C10-N12-C13 14°; C10-N12-C13-C14 -129°	2.96

COCc1ccc(CCl)cc1:

conformer	shape	relative energy (kcal/mol)
1	C1-O2-C3-C4 -69°; O2-C3-C4-C5 -44°; C6-C7-C8-Cl9 89°	0.00
2	C1-O2-C3-C4 69°; O2-C3-C4-C5 -132°; C6-C7-C8-Cl9 -88°	0.08
3	C1-O2-C3-C4 178°; O2-C3-C4-C5 141°; C6-C7-C8-Cl9 88°	0.53

c1ccc([C@H]2C=C[C@@H](c3ccncc3)C=C2)cc1:

conformer	shape	relative energy (kcal/mol)
1	C3-C4-C5-C6 -77°; C7-C8-C9-C10 -144°	0.00
2	C3-C4-C5-C6 132°; C7-C8-C9-C10 75°	0.17

C[C@@H](COC(=O)c1ccco1)c1cnc(CN)nc1:

conformer	shape	relative energy (kcal/mol)
1	C1-C2-C3-O4 178°; C2-C3-O4-C5 79°; C3-O4-C5-O6 4°; O4-C5-C7-C8 4°; C1-C2-C12-C13 -43°	0.00
2	C1-C2-C3-O4 -176°; C2-C3-O4-C5 -102°; C3-O4-C5-O6 -6°; O4-C5-C7-C8 179°; C1-C2-C12-C13 139°	0.01
3	C1-C2-C3-O4 -180°; C2-C3-O4-C5 80°; C3-O4-C5-O6 1°; O4-C5-C7-C8 2°; C1-C2-C12-C13 127°	0.05
4	C1-C2-C3-O4 -58°; C2-C3-O4-C5 -82°; C3-O4-C5-O6 -1°; O4-C5-C7-C8 179°; C1-C2-C12-C13 149°	0.23
5	C1-C2-C3-O4 -58°; C2-C3-O4-C5 -82°; C3-O4-C5-O6 0°; O4-C5-C7-C8 179°; C1-C2-C12-C13 -44°	0.25

C#C[C@@]12CCCCS[C@@H]1CCC2:

conformer	shape	relative energy (kcal/mol)
1	differs in other angles	0.00
2	differs in other angles	0.65
3	differs in other angles	2.74
4	differs in other angles	3.83

C#C[C@@]12CCCCS[C@H]1CCC2:

conformer	shape	relative energy (kcal/mol)
1	differs in other angles	0.00
2	differs in other angles	2.45
3	differs in other angles	3.21
4	differs in other angles	3.33